Deprotonation enthalpies, computed (isolated molecules, 298.15 K, ±0.5 kcal/mol)

CC(=O)N1CCC(CO)CC1=O

| ion formed | atom | deprotonation enthalpy (kcal/mol) |
| --- | --- | --- |
| CC(=O)N1CCC(CO)[CH-]C1=O | C | 353.1 |
| CC(=O)N1CCC(C[O-])CC1=O | O | 360.3 |
| [CH2-]C(=O)N1CCC(CO)CC1=O | C | 362.6 |

O=CC1C=CCCC1

| ion formed | atom | deprotonation enthalpy (kcal/mol) |
| --- | --- | --- |
| O=C[C-]1C=CCCC1 | C | 349.8 |

CC(=O)Oc1ccnc(Cc2ccccc2)n1

| ion formed | atom | deprotonation enthalpy (kcal/mol) |
| --- | --- | --- |
| [CH2-]C(=O)Oc1ccnc(Cc2ccccc2)n1 | C | 351.8 |